**Conformers of N#C[C@H]1C[C@H](CCc2cn[nH]c2)[C@@H](F)[C@H](S)C1, calculated (gas phase, atoms numbered as in the SMILES, hydrogens last, from a machine-learned potential, ±0.4 kJ/mol)**

conformer	shape	energy above the lowest (kJ/mol)
1	C4-C5-C6-C7 67°; C5-C6-C7-C8 178°; C6-C7-C8-C9 89°; C13-C15-S16-H31 56°; C2 on C3 axial; C6 on C5 equatorial; F14 on C13 equatorial; S16 on C15 equatorial	0.0
2	C4-C5-C6-C7 -80°; C5-C6-C7-C8 63°; C6-C7-C8-C9 59°; C13-C15-S16-H31 57°; C2 on C3 axial; C6 on C5 equatorial; F14 on C13 equatorial; S16 on C15 equatorial	0.4
3	C4-C5-C6-C7 167°; C5-C6-C7-C8 -55°; C6-C7-C8-C9 100°; C13-C15-S16-H31 58°; C2 on C3 axial; C6 on C5 equatorial; F14 on C13 equatorial; S16 on C15 equatorial	1.5
4	C4-C5-C6-C7 -49°; C5-C6-C7-C8 -61°; C6-C7-C8-C9 117°; C13-C15-S16-H31 -67°; C2 on C3 axial; C6 on C5 equatorial; F14 on C13 equatorial; S16 on C15 equatorial	4.1
5	C4-C5-C6-C7 62°; C5-C6-C7-C8 56°; C6-C7-C8-C9 -125°; C13-C15-S16-H31 -72°; C2 on C3 axial; C6 on C5 equatorial; F14 on C13 equatorial; S16 on C15 equatorial	5.5